# Effects of one substituent (calculated, gas phase, 298.15 K, machine-learned potential, ±2 kJ/mol)

## Bond dissociation enthalpy

{"substituent": "acetoxy", "molecule": "CSc1cccc(CCOC(C)=O)c1", "product": "CSc1[c]c(CCOC(C)=O)ccc1 + [H]", "bond_dissociation_enthalpy_kj_per_mol": 470}
{"substituent": "chloro", "molecule": "CSc1cccc(CCCl)c1", "product": "CSc1[c]c(CCCl)ccc1 + [H]", "bond_dissociation_enthalpy_kj_per_mol": 469}
{"substituent": "methoxy", "molecule": "COCCc1cccc(SC)c1", "product": "COCCc1[c]c(SC)ccc1 + [H]", "bond_dissociation_enthalpy_kj_per_mol": 470}
{"substituent": "amino", "molecule": "CSc1cccc(CCN)c1", "product": "CSc1[c]c(CCN)ccc1 + [H]", "bond_dissociation_enthalpy_kj_per_mol": 470}
{"substituent": "fluoro", "molecule": "CSc1cccc(CCF)c1", "product": "CSc1[c]c(CCF)ccc1 + [H]", "bond_dissociation_enthalpy_kj_per_mol": 469}
{"substituent": "bromo", "molecule": "CSc1cccc(CCBr)c1", "product": "CSc1[c]c(CCBr)ccc1 + [H]", "bond_dissociation_enthalpy_kj_per_mol": 469}
{"substituent": "methyl", "molecule": "CCCc1cccc(SC)c1", "product": "CCCc1[c]c(SC)ccc1 + [H]", "bond_dissociation_enthalpy_kj_per_mol": 469}
{"substituent": "cyclopropyl", "molecule": "CSc1cccc(CCC2CC2)c1", "product": "CSc1[c]c(CCC2CC2)ccc1 + [H]", "bond_dissociation_enthalpy_kj_per_mol": 469}
{"substituent": "formyl", "molecule": "CSc1cccc(CCC=O)c1", "product": "CSc1[c]c(CCC=O)ccc1 + [H]", "bond_dissociation_enthalpy_kj_per_mol": 471}
{"substituent": "trifluoromethyl", "molecule": "CSc1cccc(CCC(F)(F)F)c1", "product": "CSc1[c]c(CCC(F)(F)F)ccc1 + [H]", "bond_dissociation_enthalpy_kj_per_mol": 469}
{"substituent": "carbamoyl", "molecule": "CSc1cccc(CCC(N)=O)c1", "product": "CSc1[c]c(CCC(N)=O)ccc1 + [H]", "bond_dissociation_enthalpy_kj_per_mol": 471}
{"substituent": "methoxycarbonyl", "molecule": "COC(=O)CCc1cccc(SC)c1", "product": "COC(=O)CCc1[c]c(SC)ccc1 + [H]", "bond_dissociation_enthalpy_kj_per_mol": 471}

## Deprotonation enthalpy

{"substituent": "vinyl", "molecule": "C=CCC(=O)NCO", "product": "C=CCC(=O)[N-]CO", "deprotonation_enthalpy_kj_per_mol": 1469}
{"substituent": "acetamido", "molecule": "CC(=O)NCC(=O)NCO", "product": "CC(=O)NCC(=O)[N-]CO", "deprotonation_enthalpy_kj_per_mol": 1435}
{"substituent": "carbamoyl", "molecule": "NC(=O)CC(=O)NCO", "product": "NC(=O)CC(=O)[N-]CO", "deprotonation_enthalpy_kj_per_mol": 1435}
{"substituent": "cyclopropyl", "molecule": "O=C(CC1CC1)NCO", "product": "O=C(CC1CC1)[N-]CO", "deprotonation_enthalpy_kj_per_mol": 1476}
{"substituent": "hydroxy", "molecule": "O=C(CO)NCO", "product": "O=C(CO)[N-]CO", "deprotonation_enthalpy_kj_per_mol": 1440}
{"substituent": "trifluoromethyl", "molecule": "O=C(CC(F)(F)F)NCO", "product": "O=C(CC(F)(F)F)[N-]CO", "deprotonation_enthalpy_kj_per_mol": 1438}
{"substituent": "methoxycarbonyl", "molecule": "COC(=O)CC(=O)NCO", "product": "COC(=O)CC(=O)[N-]CO", "deprotonation_enthalpy_kj_per_mol": 1462}
{"substituent": "acetyl", "molecule": "CC(=O)CC(=O)NCO", "product": "CC(=O)CC(=O)[N-]CO", "deprotonation_enthalpy_kj_per_mol": 1452}
{"substituent": "mercapto", "molecule": "O=C(CS)NCO", "product": "O=C(CS)[N-]CO", "deprotonation_enthalpy_kj_per_mol": 1449}
{"substituent": "acetoxy", "molecule": "CC(=O)OCC(=O)NCO", "product": "CC(=O)OCC(=O)[N-]CO", "deprotonation_enthalpy_kj_per_mol": 1452}
{"substituent": "nitro", "molecule": "O=C(C[N+](=O)[O-])NCO", "product": "O=C(C[N+](=O)[O-])[N-]CO", "deprotonation_enthalpy_kj_per_mol": 1419}
{"substituent": "bromo", "molecule": "O=C(CBr)NCO", "product": "O=C(CBr)[N-]CO", "deprotonation_enthalpy_kj_per_mol": 1448}

## Exchange of bromine for amino with N

{"substituent": "4-nitrophenyl", "molecule": "CC(=O)CC(Br)Cc1ccc([N+](=O)[O-])cc1", "product": "CC(=O)CC(N)Cc1ccc([N+](=O)[O-])cc1 + Br", "reaction_enthalpy_kj_per_mol": 14}
{"substituent": "2-hydroxyethyl", "molecule": "CC(=O)CC(Br)CCCO", "product": "CC(=O)CC(N)CCCO + Br", "reaction_enthalpy_kj_per_mol": 2}
{"substituent": "chloromethyl", "molecule": "CC(=O)CC(Br)CCCl", "product": "CC(=O)CC(N)CCCl + Br", "reaction_enthalpy_kj_per_mol": 17}
{"substituent": "hydroxy", "molecule": "CC(=O)CC(Br)CO", "product": "CC(=O)CC(N)CO + Br", "reaction_enthalpy_kj_per_mol": 12}
{"substituent": "dimethylphosphino", "molecule": "CC(=O)CC(Br)CP(C)C", "product": "CC(=O)CC(N)CP(C)C + Br", "reaction_enthalpy_kj_per_mol": 17}
{"substituent": "H", "molecule": "CC(=O)CC(C)Br", "product": "CC(=O)CC(C)N + Br", "reaction_enthalpy_kj_per_mol": 14}